# Calculated geometry and vibrations (gas phase, Å, at the energy minimum)

## C[Si](C)(C)[C@@H]1CC[C@H]2CCC[C@H]2C1, C12H24Si

Vibrational wavenumbers, cm⁻¹: 26, 58, 93, 106, 147, 151, 160, 164, 168, 191, 194, 207, 262, 272, 302, 324, 336, 413, 472, 578, 597, 637, 668, 674, 694, 698, 722, 762, 772, 794, 811, 825, 850, 859, 862, 882, 903, 908, 930, 952, 998, 1011, 1044, 1054, 1067, 1081, 1109, 1127, 1132, 1203, 1218, 1227, 1233, 1263, 1279, 1286, 1286, 1293, 1294, 1312, 1313, 1327, 1337, 1348, 1363, 1370, 1379, 1399, 1407, 1459, 1461, 1461, 1471, 1472, 1478, 1484, 1488, 1493, 1496, 1503, 1522, 2977, 2999, 3004, 3013, 3016, 3025, 3025, 3026, 3029, 3044, 3049, 3051, 3060, 3064, 3065, 3083, 3092, 3105, 3106, 3108, 3109, 3110, 3111, 3112
Zero-point energy: 9.135 eV
Entropy at 298.15 K (vibrations below 60 cm^-1 counted as 60): 519.0 J/(mol K)
Rotational constants (GHz): 1.430, 0.378, 0.354

37
C[Si](C)(C)[C@@H]1CC[C@H]2CCC[C@H]2C1 C12H24Si
C 0.6124 0.1646 -0.0868
H -2.8720 -1.4155 -2.5221
C 3.3172 -0.9777 0.8006
H -0.3870 1.9582 0.5828
C 3.2060 1.6607 -0.7285
H 4.3418 -0.7482 1.0980
H 0.7597 -0.3486 -1.0474
C -1.5524 -1.1101 0.4105
H 0.2747 2.0882 -1.0383
H 4.2283 1.8788 -0.4153
H 3.2185 1.7789 2.5231
C -1.6042 1.0350 -0.9288
H -4.2842 -0.8846 0.0868
H -4.1381 0.1931 -1.2964
H -2.6686 0.6934 0.8979
H 3.3631 -1.5710 -0.1143
H -0.8352 -1.8247 -1.5092
C -3.5919 -0.5139 -0.6712
H -3.6881 -2.5477 -1.4702
H 2.8775 -1.6005 1.5807
C -2.3808 0.1184 0.0133
H -0.1863 -0.3124 1.8530
H -1.5746 -3.0771 -0.5349
H 0.4309 -1.7113 0.9955
C -1.6537 -2.0280 -0.8178
H -1.4554 0.5349 -1.8912
C 2.2220 1.5296 2.1547
H 1.7233 0.9404 2.9256
Si 2.3353 0.5931 0.5379
H -2.0732 -1.6008 1.2391
C -3.0119 -1.6946 -1.4786
H 3.2545 1.1651 -1.6996
H 1.6700 2.4632 2.0374
H -2.1981 1.9297 -1.1303
C -0.1311 -0.7823 0.8648
C -0.2418 1.4102 -0.3553
H 2.6931 2.6136 -0.8656

## C[Si](C)(C)[C@@H]1CC[C@@H]2SCc3nnoc3[C@@H]21, C11H18N2OSSi

Vibrational wavenumbers, cm⁻¹: 40, 59, 85, 92, 102, 140, 149, 160, 168, 171, 188, 199, 216, 232, 262, 288, 319, 330, 366, 394, 466, 528, 569, 622, 633, 660, 682, 684, 700, 702, 713, 756, 759, 770, 774, 799, 819, 860, 866, 871, 880, 913, 931, 958, 982, 1001, 1022, 1063, 1081, 1148, 1159, 1195, 1207, 1220, 1233, 1258, 1270, 1273, 1286, 1289, 1290, 1296, 1301, 1326, 1345, 1352, 1429, 1435, 1458, 1462, 1464, 1470, 1474, 1480, 1481, 1495, 1513, 1662, 2978, 3023, 3028, 3030, 3047, 3054, 3062, 3068, 3075, 3095, 3103, 3104, 3105, 3108, 3116, 3118, 3125, 3133
Zero-point energy: 7.542 eV
Entropy at 298.15 K (vibrations below 60 cm^-1 counted as 60): 552.7 J/(mol K)
Rotational constants (GHz): 0.709, 0.348, 0.276

34
C[Si](C)(C)[C@@H]1CC[C@@H]2SCc3nnoc3[C@@H]21 C11H18N2OSSi
H 1.8426 0.1685 1.8638
C -1.1826 -0.3302 0.4847
C -1.1711 -1.1934 1.7665
H -0.5158 3.3768 -2.1459
O -0.8330 -0.7532 -1.9178
C 1.0913 -0.3545 1.2737
C -1.3478 -3.5458 0.3424
C -1.0961 -2.5846 -0.7594
Si 0.6157 1.8424 -0.5777
N -0.7550 -1.9012 -2.7855
H -1.5790 2.9681 -0.8043
S -2.1784 -2.6949 1.7088
C 0.0177 0.6058 0.7280
H 0.4841 -1.2932 3.1679
C 1.4630 3.2022 0.3909
H 0.6370 -2.4178 1.8370
N -0.9086 -2.9259 -2.0813
C 1.8655 1.0938 -1.7449
H 1.4569 0.2680 -2.3246
H 2.2107 1.8564 -2.4458
H 0.7571 3.7258 1.0379
H -2.0230 -4.3344 0.0154
H -2.1177 0.2243 0.3870
H -0.4257 -4.0145 0.6871
H 2.2604 2.8032 1.0206
H 1.9102 3.9392 -0.2780
C -1.0374 -1.2319 -0.6897
H -1.6418 -0.6061 2.5552
H -0.3011 1.2457 1.5628
H -1.3315 1.8131 -2.1194
H 1.6122 -0.8380 0.4455
H 2.7402 0.7334 -1.2011
C 0.3217 -1.4085 2.0980
C -0.8406 2.5613 -1.4978

## C[Si](C)(C)[C@@H]1CCC[C@H](Cl)O[C@@]1(Cl)NCc1cncnn1, C13H22Cl2N4OSi

Vibrational wavenumbers, cm⁻¹: 19, 34, 38, 52, 57, 86, 106, 111, 128, 148, 157, 169, 169, 180, 194, 199, 215, 218, 226, 233, 274, 285, 303, 317, 332, 362, 380, 407, 418, 441, 466, 493, 531, 588, 625, 635, 652, 666, 681, 696, 702, 734, 757, 766, 780, 787, 824, 838, 850, 860, 864, 871, 883, 894, 923, 942, 984, 988, 1007, 1033, 1047, 1081, 1088, 1090, 1118, 1124, 1144, 1159, 1178, 1208, 1216, 1232, 1257, 1274, 1278, 1290, 1292, 1299, 1314, 1315, 1342, 1372, 1379, 1382, 1398, 1400, 1410, 1448, 1457, 1461, 1462, 1470, 1473, 1479, 1481, 1486, 1491, 1497, 1516, 1564, 1614, 2993, 3020, 3022, 3025, 3032, 3038, 3054, 3059, 3075, 3084, 3094, 3101, 3106, 3108, 3110, 3116, 3122, 3129, 3136, 3174, 3211, 3548
Zero-point energy: 9.455 eV
Entropy at 298.15 K (vibrations below 60 cm^-1 counted as 60): 667.6 J/(mol K)
Rotational constants (GHz): 0.294, 0.213, 0.143

43
C[Si](C)(C)[C@@H]1CCC[C@H](Cl)O[C@@]1(Cl)NCc1cncnn1 C13H22Cl2N4OSi
C -0.6904 0.7028 0.7006
H 0.6367 0.1030 -3.0514
H 2.1762 -1.1638 2.8937
H -0.7032 -2.0547 3.6658
O -1.2316 0.6394 -1.6918
H -2.4730 0.8115 1.9223
H -2.9590 3.4464 -1.4110
N 0.9839 0.5618 -1.0563
H 2.4539 0.1571 1.7738
C -0.0648 1.0263 3.5972
C -0.3324 0.2076 -0.6973
N 3.5596 -2.6565 -1.1983
H -2.7231 0.0434 0.3736
H 0.2877 0.5816 4.5294
C -0.9910 -1.7181 2.6678
C 1.8139 -0.7060 1.9706
C -1.3952 2.0346 -1.7591
C -2.7311 2.4095 -1.1656
H 1.6480 0.3547 -0.3214
H 1.9623 -1.4273 1.1669
H -0.2315 1.6978 0.7722
Cl -1.3180 2.4953 -3.4883
N 2.9606 -1.4693 -1.3030
H -2.0578 -1.4929 2.6906
H 1.1638 -2.1018 -4.0569
H -2.1653 3.0163 0.8194
C 2.1115 -1.2626 -2.2993
H -3.7758 2.3450 0.6936
H -3.4817 1.7786 -1.6438
Cl -0.6355 -1.6252 -0.7723
C -2.2143 0.8760 0.8633
C 1.8602 -2.2640 -3.2436
H 3.7822 -4.5217 -1.9972
H 0.5623 1.8946 3.3877
C 3.2809 -3.5722 -2.1163
H -0.5558 2.5437 -1.2906
N 2.4520 -3.4405 -3.1616
H -1.0818 1.3819 3.7683
H 2.2060 0.8159 -2.7111
H -0.8357 -2.5403 1.9719
C -2.7476 2.2172 0.3509
Si 0.0265 -0.2240 2.2061
C 1.4677 0.0990 -2.3496

## C[Si](C)(C)[C@@H]1CCC[C@H](Cl)O[C@]1(Cl)NCc1cncnn1, C13H22Cl2N4OSi

Vibrational wavenumbers, cm⁻¹: 21, 33, 42, 46, 54, 95, 106, 118, 135, 142, 146, 148, 175, 181, 181, 189, 198, 206, 222, 240, 268, 276, 304, 309, 329, 348, 382, 386, 395, 435, 449, 491, 530, 571, 632, 637, 668, 673, 691, 699, 707, 717, 735, 774, 778, 797, 819, 830, 852, 862, 870, 874, 893, 906, 914, 948, 988, 995, 1024, 1036, 1043, 1081, 1095, 1097, 1131, 1138, 1155, 1166, 1191, 1204, 1227, 1252, 1259, 1274, 1282, 1292, 1300, 1305, 1310, 1318, 1354, 1374, 1377, 1384, 1398, 1402, 1413, 1451, 1453, 1456, 1459, 1468, 1471, 1474, 1481, 1490, 1497, 1502, 1526, 1566, 1619, 2997, 3022, 3026, 3027, 3028, 3032, 3037, 3053, 3074, 3083, 3090, 3100, 3105, 3107, 3109, 3112, 3114, 3118, 3123, 3170, 3214, 3547
Zero-point energy: 9.454 eV
Entropy at 298.15 K (vibrations below 60 cm^-1 counted as 60): 672.2 J/(mol K)
Rotational constants (GHz): 0.291, 0.181, 0.132

43
C[Si](C)(C)[C@@H]1CCC[C@H](Cl)O[C@]1(Cl)NCc1cncnn1 C13H22Cl2N4OSi
H 0.0225 2.8469 -1.1218
Cl -0.6445 -0.7373 -2.4604
H -1.1028 1.8830 -2.0724
Cl 2.7735 0.9168 -3.7742
C -0.8017 2.1384 -1.0486
N -2.6600 2.0484 0.5020
Si -0.4578 -1.8801 1.0618
N -0.3843 0.9588 -0.3161
H 0.2987 -4.2035 0.6410
C -4.0233 3.8427 0.8294
C 2.1295 -0.8119 0.5890
H -2.6223 -1.1350 0.0488
H 4.4435 -0.4869 -2.0274
C -2.3321 4.1119 -0.6105
H 0.4060 -0.5826 3.0052
H -1.1764 0.5456 0.1577
O 1.3997 0.7395 -1.6093
H 2.0880 0.2263 0.9245
C 0.3758 0.0197 -1.0141
H 4.2655 -0.9997 0.4141
H 2.2017 -1.4229 1.4914
H -1.0839 0.1338 2.3915
C -1.9653 2.7828 -0.3533
N -3.3735 4.6584 -0.0172
H -1.7644 4.7231 -1.3018
H -2.1222 -2.6974 -0.5867
N -3.7192 2.5867 1.1139
C 0.8226 -1.1590 -0.1576
C -0.5762 -0.8107 2.5899
C -2.1545 -2.0842 0.3133
C 0.2093 -3.5650 1.5213
H -0.4668 -4.0591 2.2211
H -1.1474 -1.3363 3.3577
H 1.1892 -3.5076 1.9965
H 1.0329 -1.9888 -0.8390
H -2.8026 -2.5763 1.0418
C 2.3869 0.0056 -2.2897
H 3.3581 -2.0997 -0.5998
H 1.9882 -0.9493 -2.6266
H 3.8685 0.8755 -1.0711
C 3.3918 -1.0686 -0.2364
C 3.6145 -0.1271 -1.4189
H -4.8852 4.2451 1.3411

## C[Si](C)(C)[C@@H]1CCC[C@H](F)[C@H](C(F)F)C1, C11H21F3Si

Vibrational wavenumbers, cm⁻¹: 36, 46, 66, 78, 103, 131, 142, 153, 158, 168, 179, 185, 194, 215, 238, 257, 270, 305, 317, 330, 380, 447, 483, 506, 539, 587, 625, 677, 692, 696, 699, 722, 763, 764, 794, 835, 858, 863, 880, 890, 904, 927, 968, 1021, 1044, 1071, 1084, 1086, 1119, 1132, 1150, 1160, 1196, 1204, 1247, 1270, 1288, 1288, 1291, 1297, 1303, 1338, 1361, 1370, 1383, 1388, 1392, 1400, 1413, 1421, 1447, 1458, 1460, 1460, 1471, 1472, 1477, 1481, 1493, 1497, 1516, 2987, 3010, 3026, 3026, 3027, 3034, 3038, 3042, 3052, 3055, 3080, 3084, 3090, 3097, 3106, 3108, 3108, 3110, 3111, 3113, 3120
Zero-point energy: 8.334 eV
Entropy at 298.15 K (vibrations below 60 cm^-1 counted as 60): 569.8 J/(mol K)
Rotational constants (GHz): 0.730, 0.339, 0.263

36
C[Si](C)(C)[C@@H]1CCC[C@H](F)[C@H](C(F)F)C1 C11H21F3Si
H -0.2423 -1.2618 0.4860
H -2.9040 -2.2745 -0.7499
C -1.4066 0.4829 0.9410
C -0.1873 -1.9023 -2.5614
C -2.9451 -1.3745 -1.3658
H -1.9638 1.6714 -2.1239
H -0.0898 -2.8302 -1.9954
H -3.4045 -1.6464 -2.3176
F 3.6496 -0.2964 -0.6965
H 1.3530 0.1519 -1.1274
C 1.9481 0.0008 0.9065
C -1.3649 0.9163 -2.6350
C 3.3518 0.3552 0.4625
H 3.5074 1.4197 0.3008
H -1.5571 1.4758 2.8288
H 0.8177 -1.5244 -2.7540
H -0.3319 2.1528 1.7968
H -1.8350 0.7212 -3.6003
H 2.4348 0.1546 2.9799
H -0.3802 1.3440 -2.8285
H 0.0645 -0.6478 2.8978
H -0.6363 -2.1490 -3.5248
F 4.2598 -0.0675 1.3850
H -1.9622 1.2258 0.3596
F 1.9897 1.9534 2.2355
C -0.4367 -0.2843 0.0266
H 1.9338 -1.0896 1.0018
H 0.8009 1.4953 -0.1573
Si -1.2384 -0.6616 -1.6389
C 1.7045 0.5790 2.2917
C 0.3091 0.4170 2.8659
C 0.9248 0.4095 -0.1571
H -3.6042 -0.6604 -0.8709
C -0.7673 1.2092 2.1254
H 0.3606 0.7583 3.9004
H -2.1524 -0.2235 1.3129